Heats of reaction, calculated (isolated molecules, 298.15 K, from a machine-learned potential, ±0.03 eV)

reaction	type	reaction enthalpy (eV)	ΔG (eV)
COC1COOC1 + chlorine, ClCl = COC1COOC1Cl + hydrogen chloride, Cl	chlorination of a saturated carbon	-1.297	-1.272
COCC1COOC1 + methane, C = CC1COOC1 + dimethyl ether, COC	exchange of groups with methane	0.258	0.194
CP(C)C1COOC1 + chlorine, ClCl = CP(C)C1COOC1Cl + hydrogen chloride, Cl	chlorination of a saturated carbon	-1.412	-1.386
CSC1COOC1 + hydrogen peroxide, OO = CS(=O)C1COOC1 + water, O	oxidation of the sulfur atom with hydrogen peroxide	-2.246	-2.183
C[Si](C)(C)C1COOC1 + chlorine, ClCl = C[Si](C)(CCl)C1COOC1 + hydrogen chloride, Cl	chlorination of a saturated carbon	-1.098	-1.071
Cc1ccc(C2COOC2)cc1 + nitric acid, O[N+](=O)[O-] = Cc1ccc(C2COOC2)cc1[N+](=O)[O-] + water, O	nitration of the aromatic ring with nitric acid	-1.239	-1.137
Clc1ccc(C2COOC2)cc1 + chlorine, ClCl = Clc1ccc(C2COOC2)cc1Cl + hydrogen chloride, Cl	chlorination of the aromatic ring	-1.174	-1.142
FC(F)(F)OC1COOC1 + chlorine, ClCl = FC(F)(F)OC1COOC1Cl + hydrogen chloride, Cl	chlorination of a saturated carbon	-1.312	-1.280
FC(F)(F)c1ccc(C2COOC2)cc1 + chlorine, ClCl = FC(F)(F)c1ccc(C2COOC2)cc1Cl + hydrogen chloride, Cl	chlorination of the aromatic ring	-1.130	-1.096
FCC1COOC1 + methane, C = CC1COOC1 + fluoromethane, CF	exchange of groups with methane	0.238	0.185
Fc1ccc(C2COOC2)cc1 + chlorine, ClCl = Fc1ccc(C2COOC2Cl)cc1 + hydrogen chloride, Cl	chlorination of a saturated carbon	-1.280	-1.253
NC(=O)C1COOC1 + water, O = ammonia, N + O=C(O)C1COOC1	hydrolysis of the C(=O)-N bond	0.079	0.084